Conformers, computed (gas phase, atoms numbered as in the SMILES, hydrogens last, ±0.4 kJ/mol)

**C1CN[C@@H]2C[C@@H]3NCNC[C@@H]3O[C@H]2C1**

| conformer | shape | ΔE (kJ/mol) |
| --- | --- | --- |
| 1 | differs in other angles | 0.00 |
| 2 | differs in other angles | 17.92 |
| 3 | differs in other angles | 21.16 |
| 4 | differs in other angles | 25.07 |

**C1CN[C@@H]2C[C@@H]3NCNC[C@H]3O[C@@H]2C1**

| conformer | shape | ΔE (kJ/mol) |
| --- | --- | --- |
| 1 | differs in other angles | 0.00 |
| 2 | differs in other angles | 11.88 |
| 3 | differs in other angles | 12.25 |
| 4 | differs in other angles | 24.74 |
| 5 | differs in other angles | 33.20 |